Distorted molecules: calculated positions (Å) and forces (eV/Å, ±0.009); atoms in the order of the SMILES, hydrogens last

# FC(F)/C(=C\C1CC1)C1CC1

Energy above the relaxed shape: 1.729 eV

atom x y z Fx Fy Fz
F1 -0.938 -0.025 -2.667 -0.060 0.028 0.231
C2 -0.766 0.943 -1.683 1.962 -0.487 -2.514
F3 -1.914 1.153 -1.150 -3.196 0.590 1.217
C4 0.218 0.525 -0.689 -0.831 -3.766 2.889
C5 0.047 -0.624 0.117 0.682 1.416 -1.733
C6 -1.061 -1.649 0.030 -0.363 3.126 -2.146
C7 -1.508 -2.186 1.317 -1.921 -2.914 -4.405
C8 -0.744 -3.082 0.261 -2.904 2.223 0.534
C9 1.272 1.463 -0.456 1.772 -0.285 -1.330
C10 1.151 2.617 0.437 -3.121 7.639 -1.509
C11 1.970 1.590 0.835 3.024 -3.545 2.825
H12 -0.452 1.831 -2.240 0.059 0.048 0.182
H13 0.890 -0.846 0.828 -1.040 0.220 -0.631
H14 -1.876 -1.367 -0.760 1.677 -0.811 1.614
H15 -2.535 -2.431 1.438 -0.547 0.053 0.227
H16 -0.970 -1.977 2.102 2.545 1.148 4.113
H17 0.214 -3.323 0.466 2.840 -0.813 0.590
H18 -1.297 -3.677 -0.399 -0.619 -1.166 -0.294
H19 1.954 1.578 -1.304 -0.335 0.241 0.130
H20 0.152 2.870 0.912 1.365 -0.761 -0.484
H21 1.624 3.641 0.041 -0.953 -2.378 0.959
H22 1.629 0.963 1.679 0.393 0.381 -0.632
H23 3.052 1.743 0.792 -0.428 -0.186 0.165

# COC(=O)CC(=O)/N=C/S

Energy above the relaxed shape: 0.836 eV

atom x y z Fx Fy Fz
C1 -0.689 2.881 0.972 0.625 -1.263 -0.139
O2 -1.134 1.442 0.897 -7.796 9.281 1.550
C3 -0.338 0.588 0.748 5.650 -6.283 -1.073
O4 0.845 0.780 0.633 1.765 -0.399 -0.222
C5 -0.993 -0.772 0.751 0.200 -0.589 -0.116
C6 -0.029 -1.813 0.237 -0.106 -0.003 0.108
O7 0.415 -2.701 0.922 0.036 -0.020 -0.015
N8 0.248 -1.675 -1.140 0.037 -0.013 -0.061
C9 1.480 -1.707 -1.456 -0.042 0.002 0.032
S10 2.056 -1.628 -3.090 -0.001 0.002 -0.031
H11 -0.200 3.120 0.032 -0.026 -0.068 0.051
H12 -1.532 3.539 1.146 -0.336 -0.598 -0.014
H13 0.034 2.953 1.780 -0.061 -0.034 -0.081
H14 -1.885 -0.740 0.129 0.024 -0.008 -0.003
H15 -1.280 -1.020 1.771 0.014 -0.013 -0.004
H16 2.277 -1.778 -0.716 0.011 0.008 0.018
H17 0.834 -1.589 -3.636 0.005 0.001 0.001